**Conformers, computed (gas phase, atoms numbered as in the SMILES, hydrogens last, ±0.1 kcal/mol)**

**[N-]=[N+]=CCc1ccc(C(F)(F)F)cc1**

| conformer | shape | relative energy (kcal/mol) |
| --- | --- | --- |
| 1 | N2-C3-C4-C5 -110°; C3-C4-C5-C6 -136°; C7-C8-C9-F10 153° | 0.00 |
| 2 | N2-C3-C4-C5 -36°; C3-C4-C5-C6 113°; C7-C8-C9-F10 91° | 0.21 |

**[N-]=[N+]=CCc1ccc(Cl)cc1**

| conformer | shape | relative energy (kcal/mol) |
| --- | --- | --- |
| 1 | N2-C3-C4-C5 115°; C3-C4-C5-C6 131° | 0.00 |
| 2 | N2-C3-C4-C5 2°; C3-C4-C5-C6 87° | 0.31 |

**C#C[C@@H](N)CC(=O)O**

| conformer | shape | relative energy (kcal/mol) |
| --- | --- | --- |
| 1 | C2-C3-N4-H11 -67°; C2-C3-C5-C6 171°; C3-C5-C6-O7 -143°; C5-C6-O8-H15 -2°; hydrogen bond O8-H···N4 1.80 Å | 0.00 |
| 2 | C2-C3-N4-H11 -165°; C2-C3-C5-C6 175°; C3-C5-C6-O7 -4°; C5-C6-O8-H15 180° | 0.05 |
| 3 | C2-C3-N4-H11 -60°; C2-C3-C5-C6 -63°; C3-C5-C6-O7 -15°; C5-C6-O8-H15 178°; hydrogen bond N4-H···O7 2.24 Å | 0.29 |
| 4 | C2-C3-N4-H11 -68°; C2-C3-C5-C6 168°; C3-C5-C6-O7 -42°; C5-C6-O8-H15 178° | 0.84 |
| 5 | C2-C3-N4-H11 -60°; C2-C3-C5-C6 67°; C3-C5-C6-O7 24°; C5-C6-O8-H15 -177° | 1.10 |

**C#C[C@@H](N)C[Si](C)(C)C**

| conformer | shape | relative energy (kcal/mol) |
| --- | --- | --- |
| 1 | C2-C3-N4-H12 62°; C2-C3-C5-Si6 179°; C3-C5-Si6-C7 -157° | 0.00 |
| 2 | C2-C3-N4-H12 63°; C2-C3-C5-Si6 61°; C3-C5-Si6-C7 -86° | 0.47 |
| 3 | C2-C3-N4-H12 -58°; C2-C3-C5-Si6 59°; C3-C5-Si6-C7 156° | 1.79 |
| 4 | C2-C3-N4-H12 60°; C2-C3-C5-Si6 60°; C3-C5-Si6-C7 34° | 1.99 |
| 5 | C2-C3-N4-H12 59°; C2-C3-C5-Si6 -68°; C3-C5-Si6-C7 -70° | 2.09 |

**C#C[C@@H](N)Cc1ccc(C(F)(F)F)cc1**

| conformer | shape | relative energy (kcal/mol) |
| --- | --- | --- |
| 1 | C2-C3-N4-H18 57°; C2-C3-C5-C6 -66°; C3-C5-C6-C7 89°; C8-C9-C10-F11 30° | 0.00 |
| 2 | C2-C3-N4-H18 58°; C2-C3-C5-C6 62°; C3-C5-C6-C7 83°; C8-C9-C10-F11 152° | 0.72 |
| 3 | C2-C3-N4-H18 -170°; C2-C3-C5-C6 177°; C3-C5-C6-C7 97°; C8-C9-C10-F11 31° | 0.98 |
| 4 | C2-C3-N4-H18 -67°; C2-C3-C5-C6 165°; C3-C5-C6-C7 82°; C8-C9-C10-F11 30° | 1.31 |
| 5 | C2-C3-N4-H18 -168°; C2-C3-C5-C6 65°; C3-C5-C6-C7 84°; C8-C9-C10-F11 32° | 1.82 |

**C#C[C@@H](N)Cc1ccc([N+](=O)[O-])cc1**

| conformer | shape | relative energy (kcal/mol) |
| --- | --- | --- |
| 1 | C2-C3-N4-H17 -61°; C2-C3-C5-C6 -66°; C3-C5-C6-C7 89°; C8-C9-N10-O11 -179° | 0.00 |
| 2 | C2-C3-N4-H17 -59°; C2-C3-C5-C6 62°; C3-C5-C6-C7 82°; C8-C9-N10-O11 -1° | 0.68 |
| 3 | C2-C3-N4-H17 -51°; C2-C3-C5-C6 177°; C3-C5-C6-C7 96°; C8-C9-N10-O11 0° | 1.11 |
| 4 | C2-C3-N4-H17 -67°; C2-C3-C5-C6 166°; C3-C5-C6-C7 85°; C8-C9-N10-O11 1° | 1.18 |